**Tautomeric equilibria, calculated (isolated molecules, 298.15 K, machine-learned potential, ±1.6 kJ/mol)**

| tautomer A | tautomer B | ΔH (A to B) (kJ/mol) | ΔG (A to B) (kJ/mol) |
| --- | --- | --- | --- |
| C#CC(N)c1nnn[nH]1 | C#CC(N)c1nn[nH]n1 | -1 | -1 |
| N=C(O)CNc1cccc(C=O)c1 | NC(=O)CNc1cccc(C=O)c1 | -51 | -52 |
| NC(O)C=Nc1cccc(C=O)c1 | NC(=O)CNc1cccc(C=O)c1 | -92 | -92 |
| NC(O)=CNc1cccc(C=O)c1 | NC(=O)CNc1cccc(C=O)c1 | -85 | -85 |
| N=c1nccc(O)[nH]1 | Nc1nccc(O)n1 | -98 | -96 |
| Nc1nc(=O)cc[nH]1 | Nc1nccc(O)n1 | -45 | -43 |
| NC1=NC(=O)CC=N1 | Nc1nccc(O)n1 | -75 | -71 |
| N=c1nc(O)cc[nH]1 | Nc1nccc(O)n1 | -62 | -62 |